# Computed isomers of C18H24N4O (isolated molecules, 298.15 K, machine-learned potential, ±1.4 kJ/mol)

isomer: relative enthalpy (kJ/mol)
- C#C[C@@H]1COC[C@@H]2CN[C@@H](CC[C@@H]3CCc4ncnnc43)C[C@H]21: 15
- C#C[C@@H]1COC[C@@H]2CN[C@@H](CC[C@H]3CCc4ncnnc43)C[C@@H]21: 14
- C#C[C@@H]1COC[C@@H]2CN[C@@H](CC[C@@H]3CCc4ncnnc43)C[C@@H]21: 8
- C#C[C@@H]1COC[C@@H]2CN[C@@H](CC[C@H]3CCc4ncnnc43)C[C@H]21: 0